**Computed bond dissociation enthalpies (gas phase, 298.15 K, from a machine-learned potential, ±0.5 kcal/mol)**

**CC(=O)CC(O)c1ccco1**

{"bond": "C-C", "radicals_formed": "[CH2]C(C)=O + O[CH]c1ccco1", "bond_dissociation_enthalpy_kcal_per_mol": 69.1}
{"bond": "C-O", "radicals_formed": "CC(=O)C[CH]c1ccco1 + [OH] (hydroxyl radical)", "bond_dissociation_enthalpy_kcal_per_mol": 81.5}
{"bond": "C-H", "radicals_formed": "CC(=O)C[C](O)c1ccco1 + [H] (hydrogen atom)", "bond_dissociation_enthalpy_kcal_per_mol": 81.9}
{"bond": "C-C", "radicals_formed": "[CH3] (methyl radical) + O=[C]CC(O)c1ccco1", "bond_dissociation_enthalpy_kcal_per_mol": 86.1}
{"bond": "C-C", "radicals_formed": "C[C]=O (acetyl radical) + [CH2]C(O)c1ccco1", "bond_dissociation_enthalpy_kcal_per_mol": 87.0}
{"bond": "C-H", "radicals_formed": "CC(=O)[CH]C(O)c1ccco1 + [H] (hydrogen atom)", "bond_dissociation_enthalpy_kcal_per_mol": 95.0}
{"bond": "C-H", "radicals_formed": "[CH2]C(=O)CC(O)c1ccco1 + [H] (hydrogen atom)", "bond_dissociation_enthalpy_kcal_per_mol": 96.4}
{"bond": "C-C", "radicals_formed": "CC(=O)C[CH]O + [c]1ccco1", "bond_dissociation_enthalpy_kcal_per_mol": 107.0}
{"bond": "O-H", "radicals_formed": "CC(=O)CC([O])c1ccco1 + [H] (hydrogen atom)", "bond_dissociation_enthalpy_kcal_per_mol": 109.2}
{"bond": "C-H", "radicals_formed": "CC(=O)CC(O)c1c[c]co1 + [H] (hydrogen atom)", "bond_dissociation_enthalpy_kcal_per_mol": 119.7}
{"bond": "C-H", "radicals_formed": "CC(=O)CC(O)c1cc[c]o1 + [H] (hydrogen atom)", "bond_dissociation_enthalpy_kcal_per_mol": 119.9}
{"bond": "C-H", "radicals_formed": "CC(=O)CC(O)c1[c]cco1 + [H] (hydrogen atom)", "bond_dissociation_enthalpy_kcal_per_mol": 121.2}

**CC(=O)CCC(=O)CC(O)S(C)(=O)=O**

{"bond": "C-S", "radicals_formed": "CC(=O)CCC(=O)C[CH]O + C[S](=O)=O", "bond_dissociation_enthalpy_kcal_per_mol": 70.0}
{"bond": "C-S", "radicals_formed": "CC(=O)CCC(=O)CC(O)[S](=O)=O + [CH3] (methyl radical)", "bond_dissociation_enthalpy_kcal_per_mol": 71.1}
{"bond": "C-C", "radicals_formed": "[CH2]C(C)=O + [CH2]C(=O)CC(O)S(C)(=O)=O", "bond_dissociation_enthalpy_kcal_per_mol": 81.8}
{"bond": "C-C", "radicals_formed": "[CH2]C(=O)CCC(C)=O + CS(=O)(=O)[CH]O", "bond_dissociation_enthalpy_kcal_per_mol": 83.2}
{"bond": "C-C", "radicals_formed": "C[C]=O (acetyl radical) + [CH2]CC(=O)CC(O)S(C)(=O)=O", "bond_dissociation_enthalpy_kcal_per_mol": 86.2}
{"bond": "C-C", "radicals_formed": "[CH3] (methyl radical) + CS(=O)(=O)C(O)CC(=O)CC[C]=O", "bond_dissociation_enthalpy_kcal_per_mol": 86.2}
{"bond": "C-C", "radicals_formed": "CC(=O)CC[C]=O + [CH2]C(O)S(C)(=O)=O", "bond_dissociation_enthalpy_kcal_per_mol": 87.5}
{"bond": "C-C", "radicals_formed": "[CH2]CC(C)=O + CS(=O)(=O)C(O)C[C]=O", "bond_dissociation_enthalpy_kcal_per_mol": 91.0}
{"bond": "C-H", "radicals_formed": "CC(=O)C[CH]C(=O)CC(O)S(C)(=O)=O + [H] (hydrogen atom)", "bond_dissociation_enthalpy_kcal_per_mol": 93.8}
{"bond": "C-H", "radicals_formed": "CC(=O)[CH]CC(=O)CC(O)S(C)(=O)=O + [H] (hydrogen atom)", "bond_dissociation_enthalpy_kcal_per_mol": 94.4}
{"bond": "C-H", "radicals_formed": "CC(=O)CCC(=O)[CH]C(O)S(C)(=O)=O + [H] (hydrogen atom)", "bond_dissociation_enthalpy_kcal_per_mol": 94.9}
{"bond": "C-H", "radicals_formed": "CC(=O)CCC(=O)C[C](O)S(C)(=O)=O + [H] (hydrogen atom)", "bond_dissociation_enthalpy_kcal_per_mol": 95.5}
{"bond": "C-H", "radicals_formed": "[CH2]C(=O)CCC(=O)CC(O)S(C)(=O)=O + [H] (hydrogen atom)", "bond_dissociation_enthalpy_kcal_per_mol": 96.7}
{"bond": "C-O", "radicals_formed": "CC(=O)CCC(=O)C[CH]S(C)(=O)=O + [OH] (hydroxyl radical)", "bond_dissociation_enthalpy_kcal_per_mol": 96.9}
{"bond": "C-H", "radicals_formed": "[CH2]S(=O)(=O)C(O)CC(=O)CCC(C)=O + [H] (hydrogen atom)", "bond_dissociation_enthalpy_kcal_per_mol": 104.7}
{"bond": "O-H", "radicals_formed": "CC(=O)CCC(=O)CC([O])S(C)(=O)=O + [H] (hydrogen atom)", "bond_dissociation_enthalpy_kcal_per_mol": 109.9}

**CC(=O)NC(O)CC(=O)CC(C)(C)C**

{"bond": "C-C", "radicals_formed": "[CH2]C(=O)CC(O)NC(C)=O + C[C](C)C (tert-butyl radical)", "bond_dissociation_enthalpy_kcal_per_mol": 80.7}
{"bond": "C-C", "radicals_formed": "CC(=O)N[CH]O + [CH2]C(=O)CC(C)(C)C", "bond_dissociation_enthalpy_kcal_per_mol": 82.2}
{"bond": "C-C", "radicals_formed": "[CH2]C(O)NC(C)=O + CC(C)(C)C[C]=O", "bond_dissociation_enthalpy_kcal_per_mol": 86.6}
{"bond": "C-C", "radicals_formed": "C[C](C)CC(=O)CC(O)NC(C)=O + [CH3] (methyl radical)", "bond_dissociation_enthalpy_kcal_per_mol": 86.8}
{"bond": "C-C", "radicals_formed": "CC(=O)NC(O)C[C]=O + [CH2]C(C)(C)C", "bond_dissociation_enthalpy_kcal_per_mol": 87.0}
{"bond": "C-C", "radicals_formed": "[CH3] (methyl radical) + CC(C)(C)CC(=O)CC(O)N[C]=O", "bond_dissociation_enthalpy_kcal_per_mol": 90.6}
{"bond": "C-H", "radicals_formed": "CC(=O)NC(O)CC(=O)[CH]C(C)(C)C + [H] (hydrogen atom)", "bond_dissociation_enthalpy_kcal_per_mol": 92.1}
{"bond": "C-H", "radicals_formed": "CC(=O)N[C](O)CC(=O)CC(C)(C)C + [H] (hydrogen atom)", "bond_dissociation_enthalpy_kcal_per_mol": 92.2}
{"bond": "C-O", "radicals_formed": "CC(=O)N[CH]CC(=O)CC(C)(C)C + [OH] (hydroxyl radical)", "bond_dissociation_enthalpy_kcal_per_mol": 95.4}
{"bond": "C-H", "radicals_formed": "CC(=O)NC(O)[CH]C(=O)CC(C)(C)C + [H] (hydrogen atom)", "bond_dissociation_enthalpy_kcal_per_mol": 96.1}
{"bond": "C-H", "radicals_formed": "[CH2]C(=O)NC(O)CC(=O)CC(C)(C)C + [H] (hydrogen atom)", "bond_dissociation_enthalpy_kcal_per_mol": 98.3}
{"bond": "C-N", "radicals_formed": "CC([NH])=O + CC(C)(C)CC(=O)C[CH]O", "bond_dissociation_enthalpy_kcal_per_mol": 98.3}
{"bond": "C-N", "radicals_formed": "C[C]=O (acetyl radical) + CC(C)(C)CC(=O)CC([NH])O", "bond_dissociation_enthalpy_kcal_per_mol": 99.2}
{"bond": "C-H", "radicals_formed": "[CH2]C(C)(C)CC(=O)CC(O)NC(C)=O + [H] (hydrogen atom)", "bond_dissociation_enthalpy_kcal_per_mol": 102.3}
{"bond": "N-H", "radicals_formed": "CC(=O)[N]C(O)CC(=O)CC(C)(C)C + [H] (hydrogen atom)", "bond_dissociation_enthalpy_kcal_per_mol": 110.0}
{"bond": "O-H", "radicals_formed": "CC(=O)NC([O])CC(=O)CC(C)(C)C + [H] (hydrogen atom)", "bond_dissociation_enthalpy_kcal_per_mol": 110.5}

**CC(=O)NCC(=O)CC(O)C=O**

{"bond": "C-C", "radicals_formed": "[CH2]C(=O)CNC(C)=O + O=C[CH]O", "bond_dissociation_enthalpy_kcal_per_mol": 64.1}
{"bond": "C-C", "radicals_formed": "CC(=O)NCC(=O)C[CH]O + [CH]=O (formyl radical)", "bond_dissociation_enthalpy_kcal_per_mol": 77.8}
{"bond": "C-H", "radicals_formed": "CC(=O)NCC(=O)C[C](O)C=O + [H] (hydrogen atom)", "bond_dissociation_enthalpy_kcal_per_mol": 78.6}
{"bond": "C-C", "radicals_formed": "[CH2]NC(C)=O + O=[C]CC(O)C=O", "bond_dissociation_enthalpy_kcal_per_mol": 79.3}
{"bond": "C-H", "radicals_formed": "CC(=O)N[CH]C(=O)CC(O)C=O + [H] (hydrogen atom)", "bond_dissociation_enthalpy_kcal_per_mol": 80.7}
{"bond": "C-C", "radicals_formed": "CC(=O)NC[C]=O + [CH2]C(O)C=O", "bond_dissociation_enthalpy_kcal_per_mol": 86.4}
{"bond": "C-O", "radicals_formed": "CC(=O)NCC(=O)C[CH]C=O + [OH] (hydroxyl radical)", "bond_dissociation_enthalpy_kcal_per_mol": 87.2}
{"bond": "C-C", "radicals_formed": "[CH3] (methyl radical) + O=[C]NCC(=O)CC(O)C=O", "bond_dissociation_enthalpy_kcal_per_mol": 88.7}
{"bond": "C-N", "radicals_formed": "CC([NH])=O + [CH2]C(=O)CC(O)C=O", "bond_dissociation_enthalpy_kcal_per_mol": 89.8}
{"bond": "C-H", "radicals_formed": "CC(=O)NCC(=O)CC(O)[C]=O + [H] (hydrogen atom)", "bond_dissociation_enthalpy_kcal_per_mol": 91.6}
{"bond": "C-H", "radicals_formed": "CC(=O)NCC(=O)[CH]C(O)C=O + [H] (hydrogen atom)", "bond_dissociation_enthalpy_kcal_per_mol": 92.1}
{"bond": "C-N", "radicals_formed": "C[C]=O (acetyl radical) + [NH]CC(=O)CC(O)C=O", "bond_dissociation_enthalpy_kcal_per_mol": 96.5}
{"bond": "C-H", "radicals_formed": "[CH2]C(=O)NCC(=O)CC(O)C=O + [H] (hydrogen atom)", "bond_dissociation_enthalpy_kcal_per_mol": 98.5}
{"bond": "O-H", "radicals_formed": "CC(=O)NCC(=O)CC([O])C=O + [H] (hydrogen atom)", "bond_dissociation_enthalpy_kcal_per_mol": 106.8}
{"bond": "N-H", "radicals_formed": "CC(=O)[N]CC(=O)CC(O)C=O + [H] (hydrogen atom)", "bond_dissociation_enthalpy_kcal_per_mol": 109.5}

**CC(=O)OC(O)CC(=O)CCO**

{"bond": "C-C", "radicals_formed": "[CH2]C(=O)CC(O)OC(C)=O + [CH2]O", "bond_dissociation_enthalpy_kcal_per_mol": 83.2}
{"bond": "C-C", "radicals_formed": "CC(=O)O[CH]O + [CH2]C(=O)CCO", "bond_dissociation_enthalpy_kcal_per_mol": 85.1}
{"bond": "C-C", "radicals_formed": "[CH2]C(O)OC(C)=O + O=[C]CCO", "bond_dissociation_enthalpy_kcal_per_mol": 86.5}
{"bond": "C-C", "radicals_formed": "CC(=O)OC(O)C[C]=O + [CH2]CO", "bond_dissociation_enthalpy_kcal_per_mol": 87.1}
{"bond": "C-O", "radicals_formed": "CC([O])=O + O=C(C[CH]O)CCO", "bond_dissociation_enthalpy_kcal_per_mol": 91.6}
{"bond": "C-H", "radicals_formed": "CC(=O)OC(O)CC(=O)[CH]CO + [H] (hydrogen atom)", "bond_dissociation_enthalpy_kcal_per_mol": 93.8}
{"bond": "C-H", "radicals_formed": "CC(=O)OC(O)CC(=O)C[CH]O + [H] (hydrogen atom)", "bond_dissociation_enthalpy_kcal_per_mol": 95.0}
{"bond": "C-C", "radicals_formed": "[CH3] (methyl radical) + O=[C]OC(O)CC(=O)CCO", "bond_dissociation_enthalpy_kcal_per_mol": 95.6}
{"bond": "C-O", "radicals_formed": "[CH2]CC(=O)CC(O)OC(C)=O + [OH] (hydroxyl radical)", "bond_dissociation_enthalpy_kcal_per_mol": 96.0}
{"bond": "C-H", "radicals_formed": "CC(=O)OC(O)[CH]C(=O)CCO + [H] (hydrogen atom)", "bond_dissociation_enthalpy_kcal_per_mol": 98.3}
{"bond": "C-H", "radicals_formed": "[CH2]C(=O)OC(O)CC(=O)CCO + [H] (hydrogen atom)", "bond_dissociation_enthalpy_kcal_per_mol": 98.6}
{"bond": "C-H", "radicals_formed": "CC(=O)O[C](O)CC(=O)CCO + [H] (hydrogen atom)", "bond_dissociation_enthalpy_kcal_per_mol": 98.8}
{"bond": "C-O", "radicals_formed": "C[C]=O (acetyl radical) + [O]C(O)CC(=O)CCO", "bond_dissociation_enthalpy_kcal_per_mol": 100.7}
{"bond": "C-O", "radicals_formed": "CC(=O)O[CH]CC(=O)CCO + [OH] (hydroxyl radical)", "bond_dissociation_enthalpy_kcal_per_mol": 102.7}
{"bond": "O-H", "radicals_formed": "CC(=O)OC(O)CC(=O)CC[O] + [H] (hydrogen atom)", "bond_dissociation_enthalpy_kcal_per_mol": 107.6}
{"bond": "O-H", "radicals_formed": "CC(=O)OC([O])CC(=O)CCO + [H] (hydrogen atom)", "bond_dissociation_enthalpy_kcal_per_mol": 108.9}

**CC(C)CC(=O)CC(O)CF**

{"bond": "C-C", "radicals_formed": "C[CH]C (isopropyl radical) + [CH2]C(=O)CC(O)CF", "bond_dissociation_enthalpy_kcal_per_mol": 82.4}
{"bond": "C-C", "radicals_formed": "[CH2]C(=O)CC(C)C + O[CH]CF", "bond_dissociation_enthalpy_kcal_per_mol": 82.7}
{"bond": "C-C", "radicals_formed": "CC(C)C[C]=O + [CH2]C(O)CF", "bond_dissociation_enthalpy_kcal_per_mol": 85.7}
{"bond": "C-C", "radicals_formed": "[CH2]C(C)C + O=[C]CC(O)CF", "bond_dissociation_enthalpy_kcal_per_mol": 86.0}
{"bond": "C-C", "radicals_formed": "CC(C)CC(=O)C[CH]O + [CH2]F", "bond_dissociation_enthalpy_kcal_per_mol": 87.9}
{"bond": "C-C", "radicals_formed": "[CH3] (methyl radical) + C[CH]CC(=O)CC(O)CF", "bond_dissociation_enthalpy_kcal_per_mol": 88.4}
{"bond": "C-H", "radicals_formed": "CC(C)[CH]C(=O)CC(O)CF + [H] (hydrogen atom)", "bond_dissociation_enthalpy_kcal_per_mol": 91.7}
{"bond": "C-H", "radicals_formed": "CC(C)CC(=O)[CH]C(O)CF + [H] (hydrogen atom)", "bond_dissociation_enthalpy_kcal_per_mol": 94.2}
{"bond": "C-H", "radicals_formed": "CC(C)CC(=O)C[C](O)CF + [H] (hydrogen atom)", "bond_dissociation_enthalpy_kcal_per_mol": 94.3}
{"bond": "C-H", "radicals_formed": "C[C](C)CC(=O)CC(O)CF + [H] (hydrogen atom)", "bond_dissociation_enthalpy_kcal_per_mol": 97.1}
{"bond": "C-O", "radicals_formed": "CC(C)CC(=O)C[CH]CF + [OH] (hydroxyl radical)", "bond_dissociation_enthalpy_kcal_per_mol": 97.9}
{"bond": "C-H", "radicals_formed": "CC(C)CC(=O)CC(O)[CH]F + [H] (hydrogen atom)", "bond_dissociation_enthalpy_kcal_per_mol": 101.4}
{"bond": "C-H", "radicals_formed": "[CH2]C(C)CC(=O)CC(O)CF + [H] (hydrogen atom)", "bond_dissociation_enthalpy_kcal_per_mol": 102.0}
{"bond": "O-H", "radicals_formed": "CC(C)CC(=O)CC([O])CF + [H] (hydrogen atom)", "bond_dissociation_enthalpy_kcal_per_mol": 108.8}
{"bond": "C-F", "radicals_formed": "[CH2]C(O)CC(=O)CC(C)C + [F] (fluorine atom)", "bond_dissociation_enthalpy_kcal_per_mol": 113.3}